**Conformers, computed (gas phase, atoms numbered as in the SMILES, hydrogens last, ±0.4 kJ/mol)**

**N[C@H]1CC[C@H](/C=N/c2ccc3ccccc3c2)C1**

conformer	shape	ΔE (kJ/mol)
1	H19-N1-C2-C3 67°; C4-C5-C6-N7 -113°; C6-N7-C8-C9 -133°	0.0
2	H19-N1-C2-C3 -177°; C4-C5-C6-N7 -117°; C6-N7-C8-C9 -132°	3.5
3	H19-N1-C2-C3 -53°; C4-C5-C6-N7 -6°; C6-N7-C8-C9 134°	4.0
4	H19-N1-C2-C3 -56°; C4-C5-C6-N7 -117°; C6-N7-C8-C9 -133°	5.6
5	H19-N1-C2-C3 178°; C4-C5-C6-N7 -116°; C6-N7-C8-C9 45°	5.9

**N[C@H]1CC[C@@H](/C=N/c2ccc3ccccc3c2)C1**

conformer	shape	ΔE (kJ/mol)
1	H19-N1-C2-C3 -176°; C4-C5-C6-N7 -120°; C6-N7-C8-C9 136°	0.0
2	H19-N1-C2-C3 -178°; C4-C5-C6-N7 -122°; C6-N7-C8-C9 -134°	0.4
3	H19-N1-C2-C3 -177°; C4-C5-C6-N7 -123°; C6-N7-C8-C9 -43°	2.2
4	H19-N1-C2-C3 62°; C4-C5-C6-N7 25°; C6-N7-C8-C9 -128°	2.8
5	H19-N1-C2-C3 64°; C4-C5-C6-N7 -128°; C6-N7-C8-C9 -135°	4.9

**C#C[SiH2]Cc1ccc([N+](=O)[O-])cc1**

conformer	shape	ΔE (kJ/mol)
1	C2-Si3-C4-C5 -61°; Si3-C4-C5-C6 -89°; C7-C8-N9-O10 179°	0.0
2	C2-Si3-C4-C5 -58°; Si3-C4-C5-C6 -87°; C7-C8-N9-O10 179°	0.1
3	C2-Si3-C4-C5 -180°; Si3-C4-C5-C6 -88°; C7-C8-N9-O10 -180°	1.1

**O=C(O)CSCF**

conformer	shape	ΔE (kJ/mol)
1	O1-C2-O3-H8 -2°; O1-C2-C4-S5 84°; C2-C4-S5-C6 -73°; C4-S5-C6-F7 -73°	0.0
2	O1-C2-O3-H8 -1°; O1-C2-C4-S5 -18°; C2-C4-S5-C6 71°; C4-S5-C6-F7 68°	2.3
3	O1-C2-O3-H8 3°; O1-C2-C4-S5 -105°; C2-C4-S5-C6 57°; C4-S5-C6-F7 -83°	5.7
4	O1-C2-O3-H8 0°; O1-C2-C4-S5 3°; C2-C4-S5-C6 -179°; C4-S5-C6-F7 -69°	8.3
5	O1-C2-O3-H8 -176°; O1-C2-C4-S5 156°; C2-C4-S5-C6 -71°; C4-S5-C6-F7 -71°	12.4

12
O=C(O)CSCF conformer 1, 0.0 kJ/mol
O -0.812 0.606 -1.543
C 0.342 0.429 -1.248
O 1.269 0.007 -2.125
C 0.906 0.607 0.131
S 0.650 -0.907 1.097
C -1.105 -0.770 1.382
F -1.400 0.215 2.306
H 0.812 -0.133 -2.964
H 1.980 0.767 0.095
H 0.416 1.437 0.631
H -1.626 -0.529 0.459
H -1.432 -1.729 1.779

12
O=C(O)CSCF conformer 2, 2.3 kJ/mol
O 0.890 -0.997 1.192
C -0.107 -0.341 1.317
O -0.978 -0.513 2.331
C -0.598 0.739 0.383
S 0.639 1.391 -0.742
C 0.829 -0.016 -1.821
F -0.309 -0.243 -2.576
H -0.635 -1.240 2.867
H -1.442 0.341 -0.182
H -0.976 1.574 0.970
H 1.651 0.217 -2.493
H 1.037 -0.912 -1.245

12
O=C(O)CSCF conformer 3, 5.7 kJ/mol
O 0.039 1.930 0.346
C 0.719 1.070 -0.148
O 2.001 0.854 0.184
C 0.233 0.114 -1.202
S -0.054 -1.549 -0.548
C -1.214 -1.171 0.753
F -0.585 -0.752 1.910
H 2.207 1.468 0.900
H 0.989 -0.007 -1.976
H -0.682 0.510 -1.633
H -1.757 -2.086 0.975
H -1.894 -0.381 0.440

12
O=C(O)CSCF conformer 4, 8.3 kJ/mol
O -1.328 0.370 2.160
C -0.200 0.204 1.784
O 0.863 0.188 2.611
C 0.232 -0.015 0.361
S -1.195 0.081 -0.737
C -0.319 -0.235 -2.254
F 0.515 0.813 -2.610
H 0.519 0.334 3.501
H 0.969 0.741 0.097
H 0.710 -0.992 0.291
H 0.300 -1.126 -2.171
H -1.066 -0.362 -3.034

**CC(C)CC(=O)OCCl**

conformer	shape	ΔE (kJ/mol)
1	C1-C2-C4-C5 -68°; C2-C4-C5-O6 -13°; C4-C5-O7-C8 -179°; C5-O7-C8-Cl9 86°	0.0
2	C1-C2-C4-C5 171°; C2-C4-C5-O6 -23°; C4-C5-O7-C8 -179°; C5-O7-C8-Cl9 85°	0.0
3	C1-C2-C4-C5 -179°; C2-C4-C5-O6 -122°; C4-C5-O7-C8 177°; C5-O7-C8-Cl9 -86°	1.7
4	C1-C2-C4-C5 -61°; C2-C4-C5-O6 -80°; C4-C5-O7-C8 -175°; C5-O7-C8-Cl9 85°	3.0
5	C1-C2-C4-C5 170°; C2-C4-C5-O6 -20°; C4-C5-O7-C8 177°; C5-O7-C8-Cl9 -180°	7.1

**N#C[C@H](CN)CCF**

conformer	shape	ΔE (kJ/mol)
1	C2-C3-C4-N5 -61°; C3-C4-N5-H12 -169°; C2-C3-C6-C7 -62°; C3-C6-C7-F8 -61°	0.0
2	C2-C3-C4-N5 61°; C3-C4-N5-H12 -69°; C2-C3-C6-C7 -62°; C3-C6-C7-F8 -61°	2.0
3	C2-C3-C4-N5 -59°; C3-C4-N5-H12 59°; C2-C3-C6-C7 -63°; C3-C6-C7-F8 -61°	2.5
4	C2-C3-C4-N5 175°; C3-C4-N5-H12 -159°; C2-C3-C6-C7 -59°; C3-C6-C7-F8 -62°	6.1
5	C2-C3-C4-N5 173°; C3-C4-N5-H12 64°; C2-C3-C6-C7 -63°; C3-C6-C7-F8 -62°	6.2

17
N#C[C@H](CN)CCF conformer 1, 0.0 kJ/mol
N 0.648 -2.241 1.418
C 0.417 -1.465 0.592
C 0.154 -0.435 -0.421
C 1.455 0.315 -0.723
N 1.956 0.966 0.480
C -0.961 0.501 0.051
C -2.270 -0.212 0.268
F -2.689 -0.785 -0.930
H -0.172 -0.948 -1.328
H 1.228 1.083 -1.462
H 2.164 -0.384 -1.178
H 2.709 1.599 0.252
H 2.331 0.279 1.121
H -0.655 0.990 0.975
H -1.095 1.276 -0.705
H -2.175 -1.017 0.998
H -3.047 0.479 0.590

17
N#C[C@H](CN)CCF conformer 2, 2.0 kJ/mol
N 0.457 2.009 -1.716
C 0.416 1.136 -0.959
C 0.319 0.006 -0.027
C 0.278 -1.301 -0.818
N 1.492 -1.452 -1.605
C -0.911 0.165 0.869
C -0.855 1.400 1.733
F 0.246 1.319 2.578
H 1.222 0.010 0.585
H -0.646 -1.323 -1.407
H 0.230 -2.119 -0.099
H 1.517 -0.770 -2.353
H 1.523 -2.364 -2.037
H -1.813 0.211 0.254
H -0.989 -0.715 1.508
H -0.744 2.305 1.135
H -1.743 1.485 2.357

17
N#C[C@H](CN)CCF conformer 3, 2.5 kJ/mol
N 1.837 0.296 2.015
C 0.955 -0.047 1.349
C -0.119 -0.471 0.445
C 0.386 -1.624 -0.446
N 1.539 -1.346 -1.276
C -0.624 0.724 -0.367
C -1.248 1.796 0.491
F -2.347 1.268 1.158
H -0.941 -0.844 1.060
H 0.623 -2.474 0.192
H -0.442 -1.926 -1.089
H 2.336 -1.074 -0.715
H 1.359 -0.605 -1.937
H -1.363 0.364 -1.085
H 0.200 1.170 -0.928
H -0.551 2.163 1.245
H -1.599 2.630 -0.114

17
N#C[C@H](CN)CCF conformer 4, 6.1 kJ/mol
N 1.562 1.641 -1.981
C 1.152 0.978 -1.127
C 0.599 0.120 -0.073
C 0.837 -1.348 -0.444
N 0.412 -2.215 0.647
C -0.886 0.431 0.132
C -1.147 1.867 0.516
F -0.534 2.136 1.733
H 1.134 0.332 0.853
H 0.338 -1.553 -1.397
H 1.904 -1.494 -0.601
H 0.865 -3.115 0.574
H -0.582 -2.388 0.613
H -1.266 -0.217 0.922
H -1.436 0.212 -0.786
H -0.739 2.561 -0.218
H -2.213 2.052 0.636